Distorted molecules: calculated forces (eV/Å, ±0.009) and positions (Å); atoms in the order of the SMILES, hydrogens last

CC/C=C/CC1CCC1:

Energy above the relaxed shape: 2.073 eV

Forces:
C1 2.018 -2.264 -2.405
C2 -4.068 -4.463 0.426
C3 -0.392 3.689 2.186
C4 5.043 -1.969 -1.088
C5 3.964 -2.474 2.158
C6 -1.273 -3.194 -1.794
C7 -0.629 4.141 1.528
C8 2.202 -4.524 -0.809
C9 0.167 0.975 1.049
H10 -0.210 0.123 -0.106
H11 -0.796 -0.433 0.613
H12 -1.170 3.483 1.395
H13 0.125 1.301 -0.173
H14 0.980 0.820 -0.899
H15 0.059 -1.290 -1.021
H16 -1.087 1.069 0.552
H17 -2.340 1.505 -1.828
H18 -0.634 1.164 0.663
H19 -0.275 0.936 0.897
H20 -0.541 -0.449 -0.717
H21 0.506 -1.608 -1.020
H22 -1.166 1.330 1.454
H23 -0.089 1.862 -0.220
H24 -0.711 0.324 -0.267
H25 0.317 -0.056 -0.575

Positions:
C1 -3.637 -0.232 -0.816
C2 -2.905 -1.059 0.196
C3 -1.741 -0.523 0.749
C4 -0.588 -1.080 0.724
C5 0.668 -0.407 1.168
C6 1.748 -0.076 0.111
C7 1.351 0.939 -0.915
C8 2.789 1.474 -0.965
C9 3.046 0.656 0.376
H10 -4.552 -0.705 -1.137
H11 -2.958 -0.019 -1.692
H12 -3.761 0.658 -0.376
H13 -2.724 -2.131 -0.143
H14 -3.668 -1.328 1.030
H15 -1.819 0.466 1.328
H16 -0.311 -2.050 0.199
H17 1.389 -1.122 1.961
H18 0.535 0.469 1.740
H19 1.989 -1.029 -0.482
H20 0.870 0.721 -1.832
H21 0.768 1.801 -0.367
H22 3.397 0.885 -1.798
H23 3.127 2.456 -0.944
H24 3.987 0.084 0.523
H25 2.887 1.283 1.283

C=C[C@H](OC(=O)CCC#N)C1CCC1:

Energy above the relaxed shape: 10.303 eV

Forces:
C1 -0.388 0.787 -2.157
C2 -1.602 -4.698 -5.137
C3 6.001 1.283 2.854
O4 -0.357 -0.317 2.535
C5 -7.179 -5.910 -2.064
O6 5.493 5.265 1.085
C7 2.272 -2.502 -2.032
C8 -9.499 -4.505 1.952
C9 -1.802 -0.856 0.475
N10 6.321 6.720 -2.526
C11 -6.082 3.595 -9.106
C12 1.365 -1.880 2.807
C13 1.769 7.054 -0.934
C14 3.483 0.413 3.128
H15 -0.841 2.370 2.266
H16 3.395 -1.196 2.499
H17 -2.767 1.449 0.549
H18 0.236 -0.479 -0.173
H19 -0.181 1.961 2.438
H20 -1.470 0.620 -0.558
H21 0.498 -0.481 -0.560
H22 3.927 -0.383 -0.190
H23 -1.656 -2.144 1.705
H24 0.218 -0.718 0.057
H25 0.615 0.225 -1.526
H26 -1.526 -3.014 3.343
H27 0.013 -1.685 -0.436
H28 0.421 -0.930 -0.165
H29 -0.676 -0.040 -0.129

Positions:
C1 -0.681 -3.035 -1.293
C2 -0.016 -2.228 -0.309
C3 -0.863 -1.141 0.166
O4 0.213 0.079 -0.364
C5 -0.196 0.780 -1.340
O6 -1.373 0.129 -1.921
C7 0.683 1.897 -1.674
C8 0.329 2.651 -2.887
C9 1.065 3.653 -3.249
N10 1.811 4.394 -3.538
C11 -0.443 -1.127 1.862
C12 -1.004 0.162 2.464
C13 0.209 -0.427 3.468
C14 0.867 -1.157 2.290
H15 -0.234 -3.963 -1.957
H16 -1.786 -2.622 -1.909
H17 1.120 -2.562 -0.163
H18 -1.864 -0.864 -0.139
H19 0.942 2.436 -0.850
H20 1.717 1.365 -1.761
H21 0.025 1.990 -3.677
H22 -1.087 2.992 -2.717
H23 -0.983 -1.980 1.994
H24 -2.023 0.223 2.854
H25 -0.730 1.176 2.282
H26 -0.329 -0.729 4.239
H27 0.709 0.537 3.853
H28 1.259 -2.096 2.593
H29 1.661 -0.546 1.843